# Enthalpies of homolysis of C#Cc1cccc(N)c1, calculated (gas phase, 298.15 K, machine-learned potential, ±0.02 eV)

bond	radicals formed	enthalpy of homolysis (eV)
C-C	[C]#C + Nc1c[c]ccc1	6.053
C-N	C#Cc1c[c]ccc1 + amino radical, [NH2]	4.526
C-H	[C]#Cc1cccc(N)c1 + hydrogen atom, [H]	5.649
C-H	C#Cc1[c]ccc(N)c1 + hydrogen atom, [H]	4.984
C-H	C#Cc1c[c]cc(N)c1 + hydrogen atom, [H]	4.888
C-H	C#Cc1cc[c]c(N)c1 + hydrogen atom, [H]	4.920
N-H	C#Cc1cccc([NH])c1 + hydrogen atom, [H]	3.971
C-H	C#Cc1[c]c(N)ccc1 + hydrogen atom, [H]	4.966